**Proton affinities, calculated (isolated molecules, 298.15 K, machine-learned potential, ±2 kJ/mol)**

N#Cc1ccc(C2C=C2N)cc1

| ion formed | atom | proton affinity (kJ/mol) |
| --- | --- | --- |
| [NH+]#Cc1ccc(C2C=C2N)cc1 | N | 844 |
| N#Cc1ccc(C2C=C2[NH3+])cc1 | N | 807 |

N#Cc1ccc(C2C=C2c2ccc(F)cc2)cc1

| ion formed | atom | proton affinity (kJ/mol) |
| --- | --- | --- |
| [NH+]#Cc1ccc(C2C=C2c2ccc(F)cc2)cc1 | N | 839 |

N#Cc1ccc(C2C=C2c2ccco2)cc1

| ion formed | atom | proton affinity (kJ/mol) |
| --- | --- | --- |
| [NH+]#Cc1ccc(C2C=C2c2ccco2)cc1 | N | 839 |

NC(=O)C1=CC1

| ion formed | atom | proton affinity (kJ/mol) |
| --- | --- | --- |
| NC(=[OH+])C1=CC1 | O | 875 |